## Calculated effects of one substituent (gas phase, 298.15 K, machine-learned potential, ±2 kJ/mol)

### Bond dissociation enthalpy

| substituent | molecule | product | bond dissociation enthalpy (kJ/mol) |
| --- | --- | --- | --- |
| methylsulfonyl | CS(=O)(=O)CC(N)CCl | CS(=O)(=O)C[C](N)CCl + [H] | 355.3 |
| bromo | NC(CCl)CBr | N[C](CCl)CBr + [H] | 359.3 |
| acetamido | CC(=O)NCC(N)CCl | CC(=O)NC[C](N)CCl + [H] | 360.0 |
| acetoxy | CC(=O)OCC(N)CCl | CC(=O)OC[C](N)CCl + [H] | 361.6 |
| methylthio | CSCC(N)CCl | CSC[C](N)CCl + [H] | 362.0 |
| tert-butyl | CC(C)(C)CC(N)CCl | CC(C)(C)C[C](N)CCl + [H] | 362.3 |
| dimethylamino | CN(C)CC(N)CCl | CN(C)C[C](N)CCl + [H] | 362.4 |
| acetyl | CC(=O)CC(N)CCl | CC(=O)C[C](N)CCl + [H] | 366.1 |
| nitro | NC(CCl)C[N+](=O)[O-] | N[C](CCl)C[N+](=O)[O-] + [H] | 366.2 |
| amino | NCC(N)CCl | NC[C](N)CCl + [H] | 366.8 |
| chloro | NC(CCl)CCl | N[C](CCl)CCl + [H] | 368.4 |
| mercapto | NC(CS)CCl | N[C](CS)CCl + [H] | 368.8 |
| trifluoromethyl | NC(CCl)CC(F)(F)F | N[C](CCl)CC(F)(F)F + [H] | 369.9 |
| formyl | NC(CCl)CC=O | N[C](CCl)CC=O + [H] | 370.3 |
| methoxycarbonyl | COC(=O)CC(N)CCl | COC(=O)C[C](N)CCl + [H] | 370.4 |
| carbamoyl | NC(=O)CC(N)CCl | N[C](CCl)CC(N)=O + [H] | 370.5 |
| ethyl | CCCC(N)CCl | CCC[C](N)CCl + [H] | 370.6 |
| cyclopropyl | NC(CCl)CC1CC1 | N[C](CCl)CC1CC1 + [H] | 370.9 |
| H | CC(N)CCl | C[C](N)CCl + [H] | 371.0 |
| isopropyl | CC(C)CC(N)CCl | CC(C)C[C](N)CCl + [H] | 371.1 |
| methoxy | COCC(N)CCl | COC[C](N)CCl + [H] | 371.6 |
| methyl | CCC(N)CCl | CC[C](N)CCl + [H] | 371.6 |
| phenyl | NC(CCl)Cc1ccccc1 | N[C](CCl)Cc1ccccc1 + [H] | 371.9 |
| fluoro | NC(CF)CCl | N[C](CF)CCl + [H] | 371.9 |
| ethynyl | C#CCC(N)CCl | C#CC[C](N)CCl + [H] | 372.9 |
| carboxy | NC(CCl)CC(=O)O | N[C](CCl)CC(=O)O + [H] | 373.8 |
| benzyl | NC(CCl)CCc1ccccc1 | N[C](CCl)CCc1ccccc1 + [H] | 374.3 |
| vinyl | C=CCC(N)CCl | C=CC[C](N)CCl + [H] | 374.6 |
| cyano | N#CCC(N)CCl | N#CC[C](N)CCl + [H] | 374.6 |
| hydroxymethyl | NC(CCl)CCO | N[C](CCl)CCO + [H] | 376.2 |
| aminomethyl | NCCC(N)CCl | NCC[C](N)CCl + [H] | 376.7 |
| hydroxy | NC(CO)CCl | N[C](CO)CCl + [H] | 376.7 |

| substituent | molecule | product | bond dissociation enthalpy (kJ/mol) |
| --- | --- | --- | --- |
| carbamoyl | CN(C)c1cccc(C(N)=O)c1 | CN(C)c1cc[c]c(C(N)=O)c1 + [H] | 468.4 |
| tert-butyl | CN(C)c1cccc(C(C)(C)C)c1 | CN(C)c1cc[c]c(C(C)(C)C)c1 + [H] | 470.2 |
| 4-methoxyphenyl | COc1ccc(-c2cccc(N(C)C)c2)cc1 | COc1ccc(-c2[c]ccc(N(C)C)c2)cc1 + [H] | 475.1 |
| aminomethyl | CN(C)c1cccc(CN)c1 | CN(C)c1cc[c]c(CN)c1 + [H] | 475.2 |
| H | dimethylaminobenzene, CN(C)c1ccccc1 | CN(C)c1cc[c]cc1 + [H] | 475.8 |
| 4-cyanophenyl | CN(C)c1cccc(-c2ccc(C#N)cc2)c1 | CN(C)c1cc[c]c(-c2ccc(C#N)cc2)c1 + [H] | 475.8 |
| 2-thienyl | CN(C)c1cccc(-c2cccs2)c1 | CN(C)c1cc[c]c(-c2cccs2)c1 + [H] | 476.1 |
| hydroxymethyl | CN(C)c1cccc(CO)c1 | CN(C)c1cc[c]c(CO)c1 + [H] | 476.2 |
| mercapto | CN(C)c1cccc(S)c1 | CN(C)c1cc[c]c(S)c1 + [H] | 477.0 |
| amino | CN(C)c1cccc(N)c1 | CN(C)c1cc[c]c(N)c1 + [H] | 478.3 |
| hydroxy | CN(C)c1cccc(O)c1 | CN(C)c1cc[c]c(O)c1 + [H] | 478.6 |
| acetoxy | CC(=O)Oc1cccc(N(C)C)c1 | CC(=O)Oc1[c]ccc(N(C)C)c1 + [H] | 480.8 |
| methylsulfonyl | CN(C)c1cccc(S(C)(=O)=O)c1 | CN(C)c1cc[c]c(S(C)(=O)=O)c1 + [H] | 483.2 |
| chloro | CN(C)c1cccc(Cl)c1 | CN(C)c1cc[c]c(Cl)c1 + [H] | 483.5 |
| nitro | CN(C)c1cccc([N+](=O)[O-])c1 | CN(C)c1cc[c]c([N+](=O)[O-])c1 + [H] | 487.6 |

### Deprotonation enthalpy

| substituent | molecule | product | deprotonation enthalpy (kJ/mol) |
| --- | --- | --- | --- |
| formyl | CC(=O)COC(=O)C(N)C=O | CC(=O)COC(=O)[C-](N)C=O | 1388.5 |
| cyano | CC(=O)COC(=O)C(N)C#N | CC(=O)COC(=O)[C-](N)C#N | 1392.9 |
| nitro | CC(=O)COC(=O)C(N)[N+](=O)[O-] | CC(=O)COC(=O)[C-](N)[N+](=O)[O-] | 1396.9 |
| acetyl | CC(=O)COC(=O)C(N)C(C)=O | CC(=O)COC(=O)[C-](N)C(C)=O | 1406.4 |
| methylsulfonyl | CC(=O)COC(=O)C(N)S(C)(=O)=O | CC(=O)COC(=O)[C-](N)S(C)(=O)=O | 1418.3 |
| carboxy | CC(=O)COC(=O)C(N)C(=O)O | CC(=O)COC(=O)[C-](N)C(=O)O | 1426.9 |
| methoxycarbonyl | COC(=O)C(N)C(=O)OCC(C)=O | COC(=O)[C-](N)C(=O)OCC(C)=O | 1429.5 |
| ethynyl | C#CC(N)C(=O)OCC(C)=O | C#C[C-](N)C(=O)OCC(C)=O | 1440.4 |
| carbamoyl | CC(=O)COC(=O)C(N)C(N)=O | CC(=O)COC(=O)[C-](N)C(N)=O | 1440.9 |
| trifluoromethyl | CC(=O)COC(=O)C(N)C(F)(F)F | CC(=O)COC(=O)[C-](N)C(F)(F)F | 1446.0 |
| vinyl | C=CC(N)C(=O)OCC(C)=O | C=C[C-](N)C(=O)OCC(C)=O | 1447.1 |
| phenyl | CC(=O)COC(=O)C(N)c1ccccc1 | CC(=O)COC(=O)[C-](N)c1ccccc1 | 1454.0 |
| mercapto | CC(=O)COC(=O)C(N)S | CC(=O)COC(=O)[C-](N)S | 1473.5 |
| acetamido | CC(=O)COC(=O)C(N)NC(C)=O | CC(=O)COC(=O)[C-](N)NC(C)=O | 1484.0 |
| methylthio | CSC(N)C(=O)OCC(C)=O | CS[C-](N)C(=O)OCC(C)=O | 1494.3 |
| hydroxymethyl | CC(=O)COC(=O)C(N)CO | CC(=O)COC(=O)[C-](N)CO | 1494.6 |
| bromo | CC(=O)COC(=O)C(N)Br | CC(=O)COC(=O)[C-](N)Br | 1496.7 |
| chloro | CC(=O)COC(=O)C(N)Cl | CC(=O)COC(=O)[C-](N)Cl | 1498.2 |
| benzyl | CC(=O)COC(=O)C(N)Cc1ccccc1 | CC(=O)COC(=O)[C-](N)Cc1ccccc1 | 1500.4 |
| acetoxy | CC(=O)COC(=O)C(N)OC(C)=O | CC(=O)COC(=O)[C-](N)OC(C)=O | 1504.3 |
| aminomethyl | CC(=O)COC(=O)C(N)CN | CC(=O)COC(=O)[C-](N)CN | 1505.3 |
| cyclopropyl | CC(=O)COC(=O)C(N)C1CC1 | CC(=O)COC(=O)[C-](N)C1CC1 | 1505.7 |
| H | CC(=O)COC(=O)CN | CC(=O)COC(=O)[CH-]N | 1511.0 |
| dimethylamino | CC(=O)COC(=O)C(N)N(C)C | CC(=O)COC(=O)[C-](N)N(C)C | 1515.0 |
| isopropyl | CC(=O)COC(=O)C(N)C(C)C | CC(=O)COC(=O)[C-](N)C(C)C | 1516.0 |
| ethyl | CCC(N)C(=O)OCC(C)=O | CC[C-](N)C(=O)OCC(C)=O | 1516.6 |
| methyl | CC(=O)COC(=O)C(C)N | CC(=O)COC(=O)[C-](C)N | 1518.6 |
| tert-butyl | CC(=O)COC(=O)C(N)C(C)(C)C | CC(=O)COC(=O)[C-](N)C(C)(C)C | 1518.9 |
| amino | CC(=O)COC(=O)C(N)N | CC(=O)COC(=O)[C-](N)N | 1519.1 |
| hydroxy | CC(=O)COC(=O)C(N)O | CC(=O)COC(=O)[C-](N)O | 1521.3 |
| fluoro | CC(=O)COC(=O)C(N)F | CC(=O)COC(=O)[C-](N)F | 1528.5 |
| methoxy | COC(N)C(=O)OCC(C)=O | CO[C-](N)C(=O)OCC(C)=O | 1534.3 |